Distorted molecules: computed positions (Å) and forces (kJ/mol/Å, ±0.9); atoms in the order of the SMILES, hydrogens last

C[C@@H](CC=O)P(=O)(O)O

Energy above the relaxed shape: 15.1 kJ/mol

atom x y z Fx Fy Fz
C1 -1.454 -0.550 0.713 0.1 0.7 -0.4
C2 -0.441 -0.374 -0.418 3.3 -0.2 -8.9
C3 -0.434 1.038 -1.003 128.9 10.8 -173.1
C4 0.017 2.149 -0.104 4.2 -0.9 -16.1
O5 0.552 2.013 0.975 1.6 -1.2 3.7
P6 1.230 -0.932 0.002 1.1 -1.4 -1.6
O7 2.208 -0.530 -1.010 0.9 -1.2 0.8
O8 1.089 -2.505 0.182 -0.1 0.9 0.0
O9 1.490 -0.513 1.495 0.9 -0.6 1.3
H10 -1.225 0.099 1.555 0.0 0.6 0.2
H11 -1.456 -1.578 1.073 0.9 0.7 -0.5
H12 -2.456 -0.313 0.357 -1.0 -0.1 0.0
H13 -0.719 -1.041 -1.239 0.4 1.1 1.8
H14 -1.435 1.304 -1.359 7.3 -0.5 -7.3
H15 0.288 1.091 -1.965 -147.1 -8.1 199.8
H16 -0.154 3.164 -0.497 -1.0 -1.4 1.2
H17 1.662 -2.956 -0.444 0.1 -0.2 -0.3
H18 1.305 0.436 1.598 -0.5 1.2 -0.3

CC(=O)OCOC(=N)CCc1ccccc1

Energy above the relaxed shape: 46.1 kJ/mol

atom x y z Fx Fy Fz
C1 1.748 1.745 4.770 -122.1 -10.1 184.9
C2 2.059 1.391 3.399 69.6 51.2 -158.5
O3 2.822 1.958 2.655 -17.9 -8.0 43.4
O4 1.355 0.311 3.024 -82.7 -43.6 54.8
C5 1.485 -0.098 1.724 218.5 24.6 -221.3
O6 0.740 0.689 0.795 56.7 32.5 44.3
C7 -0.541 0.368 0.647 -215.9 -261.6 167.3
N8 -1.046 -0.666 1.275 191.5 164.5 -64.5
C9 -1.278 1.271 -0.259 -9.3 -43.5 -133.4
C10 -0.642 1.217 -1.682 -37.5 19.7 31.3
C11 -0.690 -0.153 -2.261 -98.6 1.5 -52.7
C12 -1.860 -0.625 -2.852 -210.6 78.7 2.0
C13 -1.990 -1.915 -3.348 65.2 -11.1 -21.6
C14 -0.868 -2.755 -3.330 2.0 -52.8 17.7
C15 0.324 -2.322 -2.740 -100.5 76.1 -15.8
C16 0.372 -1.009 -2.224 166.1 -110.4 8.1
H17 1.973 0.893 5.427 0.1 21.9 -18.5
H18 2.300 2.602 5.098 28.0 34.3 1.8
H19 0.654 1.935 4.919 87.6 -15.4 -35.4
H20 1.203 -1.118 1.627 -48.9 -59.8 30.5
H21 2.548 0.019 1.348 -115.1 4.3 66.1
H22 -2.006 -0.792 1.050 -78.4 8.3 -32.1
H23 -1.177 2.272 0.102 -14.1 69.6 27.3
H24 -2.356 0.984 -0.347 92.6 20.8 29.4
H25 0.386 1.541 -1.670 31.2 24.4 29.1
H26 -1.194 1.925 -2.293 -5.9 -1.7 -21.7
H27 -2.777 0.051 -2.883 127.5 -82.2 2.1
H28 -2.911 -2.275 -3.796 10.8 21.6 13.0
H29 -0.954 -3.772 -3.737 11.8 51.5 20.3
H30 1.179 -2.969 -2.687 18.1 -5.1 -0.4
H31 1.318 -0.673 -1.800 -19.9 -0.1 2.5